Computed isomers (gas phase, 298.15 K):

C10H17N (±0.9 kJ/mol)

isomer	relative enthalpy (kJ/mol)
CC(C)[C@@H]1CC[C@H](C#N)CC1	0
CC(C)[C@@H]1CC[C@@H](C#N)CC1	0

C13H14S2 (±3 kJ/mol)

isomer	relative enthalpy (kJ/mol)
CS[C@](C)(S)c1ccc2ccccc2c1	0
Cc1ccc(CSCc2cccs2)cc1	36
c1ccc(CCSCc2cccs2)cc1	45

C11H8O4 (±3 kJ/mol)

isomer	relative enthalpy (kJ/mol)
O=C(O)Cc1cc(=O)c2ccccc2o1	0
COc1ccc(C2=CC(=O)OC2=O)cc1	56
COC(=O)c1cc(=O)c2ccccc2o1	60

C6H8F2O3 (±0.9 kJ/mol)

isomer	relative enthalpy (kJ/mol)
O=C(/C=C/CO)OCC(F)F	0
O=C(/C=C\CO)OCC(F)F	5

C13H19N (±3 kJ/mol)

isomer	relative enthalpy (kJ/mol)
C[C@H]1CC[C@@H](NCc2ccccc2)C1	0
C/C(=C/C(C)(C)C)c1ccc(N)cc1	2
CC(C)C/C=C/c1cccc(CN)c1	20
CC(C)(C)[C@H]1CC[C@@H]1c1ccncc1	38

C13H30BN3O3Si (±1.3 kJ/mol)

isomer	relative enthalpy (kJ/mol)
C[Si](C)(CNO)[C@H]1CCC[C@H]2CN[C@@H](B(O)O)NCC[C@H]21	0
C[Si](C)(CNO)[C@H]1CCC[C@H]2CN[C@@H](B(O)O)NCC[C@@H]21	10
C[Si](C)(CNO)[C@H]1CCC[C@H]2CN[C@H](B(O)O)NCC[C@H]21	12
C[Si](C)(CNO)[C@H]1CCC[C@H]2CN[C@H](B(O)O)NCC[C@@H]21	27